# Calculated bond lengths and angles (isolated molecules, atoms numbered as in the SMILES, hydrogens last)

## O=C1C[C@@H](c2ccccc2)CN1Br

bond      length (Å)
O1=C2     1.205
C2-C3     1.519
C3-C4     1.533
C4-C5     1.504
C5:C6     1.397
C6:C7     1.389
C7:C8     1.392
C8:C9     1.389
C9:C10    1.391
C4-C11    1.537
C11-N12   1.456
N12-Br13  1.839
N12-C2    1.382
C10:C5    1.393

angle      value (degrees)
O1-C2-C3   128.0
O1-C2-N12  126.1
C3-C2-N12  105.8
C2-C3-C4   105.2
C3-C4-C5   115.8
C3-C4-C11  102.8
C5-C4-C11  113.9
C4-C5-C6   121.3
C4-C5-C10  120.2
C6-C5-C10  118.6
C5-C6-C7   120.7
C6-C7-C8   120.2
C7-C8-C9   119.6
C8-C9-C10  120.0

## O=C1C[C@@H](c2ccccc2)CN1O

bond     length (Å)
O1=C2    1.219
C2-C3    1.510
C3-C4    1.541
C4-C5    1.504
C5:C6    1.397
C6:C7    1.389
C7:C8    1.392
C8:C9    1.389
C9:C10   1.392
C4-C11   1.541
C11-N12  1.444
N12-O13  1.390
N12-C2   1.358
C10:C5   1.393

angle      value (degrees)
O1-C2-C3   130.3
O1-C2-N12  122.7
C3-C2-N12  106.9
C2-C3-C4   104.3
C3-C4-C5   115.1
C3-C4-C11  103.5
C5-C4-C11  113.9
C4-C5-C6   121.2
C4-C5-C10  120.2
C6-C5-C10  118.6
C5-C6-C7   120.7
C6-C7-C8   120.2
C7-C8-C9   119.6
C8-C9-C10  120.0

## O=C1C[C@@H](c2ccccc2)CN1S

bond     length (Å)
O1=C2    1.205
C2-C3    1.518
C3-C4    1.528
C4-C5    1.507
C5:C6    1.397
C6:C7    1.389
C7:C8    1.391
C8:C9    1.389
C9:C10   1.392
C4-C11   1.536
C11-N12  1.458
N12-S13  1.682
N12-C2   1.385
C10:C5   1.394

angle      value (degrees)
O1-C2-C3   127.5
O1-C2-N12  125.9
C3-C2-N12  106.6
C2-C3-C4   104.7
C3-C4-C5   116.5
C3-C4-C11  102.5
C5-C4-C11  113.9
C4-C5-C6   119.9
C4-C5-C10  121.7
C6-C5-C10  118.4
C5-C6-C7   120.9
C6-C7-C8   120.1
C7-C8-C9   119.5
C8-C9-C10  120.3

## O=C1CCCN1C1CC1

bond   length (Å)
O1=C2  1.213
C2-C3  1.519
C3-C4  1.527
C4-C5  1.530
C5-N6  1.453
N6-C7  1.424
C7-C8  1.503
C8-C9  1.503
N6-C2  1.372
C9-C7  1.494

angle     value (degrees)
O1-C2-C3  126.8
O1-C2-N6  125.8
C3-C2-N6  107.4
C2-C3-C4  104.3
C3-C4-C5  103.3
C4-C5-N6  102.7
C5-N6-C7  121.8
C5-N6-C2  112.7
C7-N6-C2  122.4
N6-C7-C8  117.4
N6-C7-C9  117.7
C8-C7-C9  60.2
C7-C8-C9  59.6
C8-C9-C7  60.2